Geometry (calculated, gas phase, Å, at the energy minimum)

CC(C)[C@H]1CCCCC[C@@H]2C[C@](N)(C(F)(F)F)C[C@@]21CN, C16H29F3N2

Rotational constants (GHz): 0.434, 0.229, 0.207

50
CC(C)[C@H]1CCCCC[C@@H]2C[C@](N)(C(F)(F)F)C[C@@]21CN C16H29F3N2
C -0.90 3.21 1.14
C -1.40 1.99 0.35
C -2.39 2.46 -0.71
C -0.30 1.11 -0.30
C 0.83 2.01 -0.81
C 1.91 1.40 -1.70
C 1.37 0.64 -2.91
C 1.36 -0.88 -2.76
C 0.46 -1.48 -1.68
C 0.90 -1.22 -0.22
C 0.69 -2.47 0.65
C -0.71 -2.34 1.30
N -0.62 -2.54 2.74
C -1.68 -3.34 0.70
F -1.33 -4.61 0.98
F -2.92 -3.17 1.20
F -1.79 -3.26 -0.63
C -1.16 -0.90 0.98
C 0.11 -0.12 0.55
C 0.86 0.25 1.84
N 2.26 0.61 1.65
H -0.50 3.97 0.47
H -1.73 3.66 1.68
H -0.13 2.96 1.86
H -1.96 1.38 1.06
H -3.17 3.09 -0.27
H -2.88 1.61 -1.19
H -1.89 3.04 -1.48
H -0.77 0.69 -1.19
H 1.31 2.53 0.03
H 0.36 2.81 -1.39
H 2.54 2.22 -2.05
H 2.57 0.76 -1.11
H 0.36 0.99 -3.15
H 1.98 0.87 -3.78
H 2.38 -1.22 -2.57
H 1.06 -1.32 -3.72
H -0.58 -1.17 -1.85
H 0.46 -2.56 -1.84
H 1.96 -0.98 -0.22
H 0.80 -3.39 0.09
H 1.42 -2.49 1.46
H -0.27 -3.47 2.94
H -1.55 -2.47 3.16
H -1.65 -0.47 1.85
H -1.88 -0.90 0.16
H 0.84 -0.62 2.50
H 0.28 1.02 2.36
H 2.76 0.53 2.52
H 2.36 1.56 1.34

CC(C)[C@H]1CCCCS[C@H](S(N)(=O)=O)[C@H]1C[C@@H](Cl)CC1(O)CC1, C16H30ClNO3S2

Rotational constants (GHz): 0.257, 0.170, 0.142

53
CC(C)[C@H]1CCCCS[C@H](S(N)(=O)=O)[C@H]1C[C@@H](Cl)CC1(O)CC1 C16H30ClNO3S2
C -1.11 2.12 -1.27
C -1.94 1.01 -0.62
C -3.37 1.53 -0.45
C -1.31 0.54 0.71
C -2.30 -0.30 1.53
C -1.85 -0.86 2.88
C -1.56 0.20 3.96
C -0.09 0.51 4.20
S 0.78 1.31 2.83
C 0.99 -0.10 1.71
S 2.76 -0.10 1.31
N 3.09 1.37 0.68
O 2.98 -1.04 0.25
O 3.48 -0.22 2.53
C 0.06 -0.15 0.46
C -0.14 -1.59 -0.08
C 0.64 -1.99 -1.33
Cl 0.12 -3.67 -1.75
C 0.45 -1.06 -2.54
C 1.75 -0.48 -3.04
O 2.41 0.35 -2.11
C 2.61 -1.28 -3.97
C 1.86 -0.05 -4.46
H -1.07 2.98 -0.61
H -1.57 2.44 -2.21
H -0.09 1.83 -1.50
H -1.99 0.15 -1.30
H -3.72 1.96 -1.38
H -3.40 2.32 0.31
H -4.07 0.75 -0.15
H -1.11 1.46 1.27
H -3.17 0.32 1.73
H -2.66 -1.13 0.92
H -2.68 -1.48 3.24
H -1.01 -1.54 2.77
H -1.95 -0.15 4.92
H -2.09 1.12 3.72
H 0.47 -0.39 4.47
H 0.02 1.22 5.02
H 0.90 -1.01 2.31
H 3.01 2.13 1.34
H 2.69 1.53 -0.24
H 0.57 0.44 -0.31
H 0.07 -2.32 0.70
H -1.19 -1.72 -0.33
H 1.69 -2.10 -1.10
H -0.02 -1.62 -3.35
H -0.22 -0.24 -2.29
H 2.85 -0.24 -1.48
H 2.25 -2.25 -4.28
H 3.67 -1.19 -3.85
H 1.01 -0.19 -5.11
H 2.45 0.84 -4.64

CC(C)[C@H]1CCCCS[C@H](S(N)(=O)=O)[C@@H]1C[C@@H](Cl)CC1(O)CC1, C16H30ClNO3S2

Rotational constants (GHz): 0.260, 0.149, 0.135

53
CC(C)[C@H]1CCCCS[C@H](S(N)(=O)=O)[C@@H]1C[C@@H](Cl)CC1(O)CC1 C16H30ClNO3S2
C -0.23 -3.84 1.83
C -0.40 -2.92 0.62
C -0.38 -3.71 -0.68
C 0.62 -1.76 0.63
C 2.05 -2.25 0.33
C 3.14 -1.62 1.21
C 3.15 -0.11 1.40
C 3.41 0.73 0.14
S 1.95 1.54 -0.56
C 1.08 0.08 -1.17
S 0.41 0.47 -2.80
N 1.80 0.65 -3.67
O -0.28 1.72 -2.74
O -0.22 -0.71 -3.30
C 0.04 -0.61 -0.25
C -0.73 0.33 0.67
C -1.71 1.30 0.03
Cl -3.01 0.34 -0.79
C -2.30 2.26 1.04
C -3.25 3.28 0.47
O -4.57 2.86 0.31
C -2.72 4.29 -0.52
C -3.13 4.71 0.88
H -0.31 -3.28 2.76
H 0.74 -4.33 1.81
H -1.00 -4.61 1.83
H -1.39 -2.45 0.71
H 0.55 -4.28 -0.77
H -0.47 -3.07 -1.56
H -1.20 -4.43 -0.70
H 0.64 -1.38 1.66
H 2.09 -3.33 0.53
H 2.30 -2.17 -0.72
H 3.04 -2.06 2.21
H 4.11 -1.94 0.84
H 3.94 0.11 2.12
H 2.22 0.23 1.87
H 4.07 1.57 0.37
H 3.89 0.15 -0.64
H 1.85 -0.63 -1.45
H 1.73 0.13 -4.53
H 2.03 1.63 -3.81
H -0.67 -1.07 -0.94
H -1.29 -0.28 1.38
H -0.02 0.92 1.25
H -1.25 1.86 -0.79
H -1.45 2.78 1.49
H -2.81 1.71 1.84
H -4.56 2.12 -0.31
H -3.38 4.56 -1.33
H -1.67 4.27 -0.76
H -2.36 4.98 1.58
H -4.06 5.25 0.98

CC(C)[C@H]1CCCN1[Si](C)(C)CS[C@]1(N(C)C)CC[C@H]2NCC[C@H]21, C19H39N3SSi

Rotational constants (GHz): 0.371, 0.127, 0.109

63
CC(C)[C@H]1CCCN1[Si](C)(C)CS[C@]1(N(C)C)CC[C@H]2NCC[C@H]21 C19H39N3SSi
C 0.81 4.06 -0.35
C 1.11 2.60 -0.63
C 1.50 2.38 -2.09
C 2.17 2.00 0.30
C 3.49 2.77 0.36
C 3.39 3.61 1.63
C 2.64 2.68 2.57
N 1.70 1.96 1.71
Si 0.91 0.58 2.37
C 2.06 -0.88 2.57
C 0.22 1.06 4.04
C -0.55 0.03 1.30
S -0.02 -0.83 -0.19
C -1.58 -1.52 -0.99
N -2.20 -0.64 -1.94
C -1.36 -0.33 -3.09
C -2.71 0.60 -1.37
C -2.55 -2.01 0.09
C -1.87 -3.23 0.70
C -1.01 -3.86 -0.42
N -1.58 -5.12 -0.90
C -2.61 -4.73 -1.85
C -2.07 -3.50 -2.60
C -1.08 -2.84 -1.61
H 0.54 4.22 0.69
H 1.67 4.70 -0.59
H -0.03 4.40 -0.97
H 0.19 2.03 -0.45
H 2.40 2.94 -2.34
H 1.68 1.33 -2.29
H 0.71 2.72 -2.76
H 2.36 0.98 -0.06
H 4.32 2.07 0.44
H 3.66 3.37 -0.54
H 4.36 3.90 2.02
H 2.81 4.51 1.45
H 3.36 2.00 3.06
H 2.11 3.22 3.36
H 2.46 -1.21 1.61
H 1.54 -1.73 3.02
H 2.90 -0.62 3.23
H -0.34 0.23 4.47
H -0.44 1.92 3.96
H 1.02 1.32 4.73
H -1.18 0.89 1.08
H -1.12 -0.65 1.93
H -1.05 -1.24 -3.60
H -0.47 0.24 -2.81
H -1.95 0.26 -3.79
H -3.30 1.11 -2.12
H -1.90 1.27 -1.05
H -3.34 0.39 -0.52
H -3.47 -2.28 -0.42
H -2.80 -1.25 0.83
H -2.59 -3.96 1.07
H -1.23 -2.94 1.53
H 0.01 -4.02 -0.08
H -0.85 -5.63 -1.40
H -3.51 -4.46 -1.29
H -2.87 -5.56 -2.51
H -1.53 -3.82 -3.49
H -2.85 -2.81 -2.91
H -0.10 -2.71 -2.07

CC(C)[C@H]1CCCN1[Si](C)(C)CS[C@]1(N(C)C)CC[C@H]2NCC[C@@H]21, C19H39N3SSi

Rotational constants (GHz): 0.306, 0.134, 0.119

63
CC(C)[C@H]1CCCN1[Si](C)(C)CS[C@]1(N(C)C)CC[C@H]2NCC[C@@H]21 C19H39N3SSi
C -3.96 -2.27 2.49
C -2.44 -2.24 2.49
C -1.85 -3.63 2.73
C -1.85 -1.63 1.21
C -2.14 -2.44 -0.06
C -2.43 -1.39 -1.14
C -3.12 -0.30 -0.33
N -2.38 -0.28 0.94
Si -1.65 1.18 1.48
C -0.77 0.88 3.09
C -2.95 2.50 1.65
C -0.39 1.84 0.23
S 0.76 0.51 -0.18
C 2.25 1.31 -0.98
N 3.30 1.66 -0.04
C 2.86 2.58 0.99
C 3.92 0.50 0.59
C 1.87 2.55 -1.86
C 2.03 2.14 -3.34
C 1.91 0.64 -3.26
N 2.49 -0.24 -4.26
C 2.74 -1.53 -3.56
C 2.70 -1.21 -2.04
C 2.75 0.32 -2.05
H -4.37 -1.29 2.28
H -4.33 -2.60 3.46
H -4.35 -2.97 1.75
H -2.13 -1.59 3.32
H -0.76 -3.60 2.74
H -2.17 -4.33 1.96
H -2.19 -4.03 3.69
H -0.77 -1.57 1.36
H -3.02 -3.07 0.08
H -1.31 -3.09 -0.32
H -3.04 -1.77 -1.95
H -1.49 -1.00 -1.54
H -3.09 0.67 -0.82
H -4.17 -0.56 -0.17
H -1.46 0.61 3.88
H -0.25 1.80 3.39
H -0.02 0.10 3.00
H -3.67 2.23 2.43
H -3.50 2.65 0.73
H -2.50 3.46 1.93
H -0.90 2.20 -0.67
H 0.13 2.69 0.68
H 3.73 2.93 1.55
H 2.38 3.45 0.55
H 2.16 2.12 1.70
H 4.71 0.86 1.26
H 4.38 -0.14 -0.16
H 3.21 -0.09 1.19
H 2.54 3.37 -1.61
H 0.86 2.88 -1.65
H 1.28 2.62 -3.98
H 3.01 2.40 -3.72
H 0.86 0.38 -3.03
H 1.86 -0.39 -5.05
H 3.72 -1.91 -3.85
H 2.00 -2.28 -3.81
H 3.52 -1.68 -1.50
H 1.76 -1.55 -1.60
H 3.77 0.64 -2.29

CC(C)[C@H]1CCCN1[Si](C)(C)CS[C@]1(N(C)C)CC[C@@H]2NCC[C@H]21, C19H39N3SSi

Rotational constants (GHz): 0.307, 0.132, 0.110

63
CC(C)[C@H]1CCCN1[Si](C)(C)CS[C@]1(N(C)C)CC[C@@H]2NCC[C@H]21 C19H39N3SSi
C 2.21 3.32 -0.54
C 2.43 1.81 -0.48
C 3.56 1.38 -1.41
C 2.67 1.30 0.94
C 3.96 1.83 1.60
C 3.58 2.08 3.05
C 2.13 2.53 2.92
N 1.58 1.67 1.87
Si 0.32 0.56 2.26
C -1.11 1.50 3.01
C 0.87 -0.78 3.45
C -0.22 -0.22 0.65
S -1.42 -1.54 0.97
C -2.29 -1.78 -0.67
N -3.47 -0.95 -0.83
C -4.55 -1.28 0.09
C -3.22 0.48 -0.70
C -2.67 -3.30 -0.72
C -1.69 -3.97 -1.71
C -1.58 -2.85 -2.72
N -0.50 -2.77 -3.70
C -0.33 -1.32 -3.98
C -1.11 -0.56 -2.87
C -1.28 -1.66 -1.83
H 1.42 3.62 0.15
H 3.12 3.87 -0.29
H 1.92 3.62 -1.54
H 1.51 1.34 -0.83
H 3.35 1.67 -2.44
H 3.69 0.29 -1.39
H 4.50 1.84 -1.11
H 2.74 0.20 0.88
H 4.26 2.77 1.14
H 4.79 1.13 1.49
H 4.22 2.80 3.55
H 3.61 1.14 3.62
H 1.56 2.44 3.84
H 2.10 3.59 2.61
H -0.84 1.96 3.96
H -1.45 2.29 2.34
H -1.94 0.82 3.19
H 1.68 -1.37 3.01
H 0.05 -1.45 3.70
H 1.25 -0.34 4.38
H -0.67 0.56 0.03
H 0.63 -0.63 0.10
H -5.41 -0.65 -0.14
H -4.26 -1.09 1.14
H -4.86 -2.32 -0.00
H -4.11 1.02 -0.99
H -2.40 0.79 -1.34
H -2.97 0.75 0.34
H -3.67 -3.38 -1.14
H -2.67 -3.76 0.27
H -2.10 -4.91 -2.10
H -0.72 -4.16 -1.26
H -2.57 -2.70 -3.18
H -0.73 -3.27 -4.55
H -0.69 -1.05 -4.97
H 0.74 -1.08 -3.94
H -2.08 -0.24 -3.24
H -0.56 0.31 -2.53
H -0.29 -1.87 -1.42